Computed conformers (isolated molecules, atoms numbered as in the SMILES, hydrogens last, from a machine-learned potential, ±0.1 kcal/mol)

CC#C[C@@H](Cl)CN:

| conformer | shape | relative energy (kcal/mol) |
| --- | --- | --- |
| 1 | C3-C4-C6-N7 -58°; C4-C6-N7-H14 -60° | 0.00 |
| 2 | C3-C4-C6-N7 178°; C4-C6-N7-H14 58° | 0.44 |
| 3 | C3-C4-C6-N7 60°; C4-C6-N7-H14 -56° | 0.52 |
| 4 | C3-C4-C6-N7 174°; C4-C6-N7-H14 -174° | 0.67 |
| 5 | C3-C4-C6-N7 63°; C4-C6-N7-H14 172° | 1.05 |

CC#C[C@@H](Cl)CO:

| conformer | shape | relative energy (kcal/mol) |
| --- | --- | --- |
| 1 | C3-C4-C6-O7 177°; C4-C6-O7-H14 61° | 0.00 |
| 2 | C3-C4-C6-O7 61°; C4-C6-O7-H14 -61° | 0.59 |
| 3 | C3-C4-C6-O7 -56°; C4-C6-O7-H14 53° | 1.94 |
| 4 | C3-C4-C6-O7 62°; C4-C6-O7-H14 75° | 2.88 |
| 5 | C3-C4-C6-O7 171°; C4-C6-O7-H14 164° | 3.01 |

CC#C[C@@H](Cl)Cc1ccc(C(F)(F)F)cc1:

| conformer | shape | relative energy (kcal/mol) |
| --- | --- | --- |
| 1 | C3-C4-C6-C7 64°; C4-C6-C7-C8 85°; C9-C10-C11-F12 -153° | 0.00 |
| 2 | C3-C4-C6-C7 64°; C4-C6-C7-C8 85°; C9-C10-C11-F12 31° | 0.01 |
| 3 | C3-C4-C6-C7 -58°; C4-C6-C7-C8 87°; C9-C10-C11-F12 -32° | 0.28 |
| 4 | C3-C4-C6-C7 172°; C4-C6-C7-C8 98°; C9-C10-C11-F12 -31° | 0.39 |
| 5 | C3-C4-C6-C7 -64°; C4-C6-C7-C8 10°; C9-C10-C11-F12 153° | 2.59 |

CC#CC[C@@H](C)Cl:

| conformer | shape | relative energy (kcal/mol) |
| --- | --- | --- |
| 1 | C3-C4-C5-C6 64° | 0.00 |
| 2 | C3-C4-C5-C6 -56° | 0.95 |
| 3 | C3-C4-C5-C6 174° | 1.07 |

CC#CC[C@@H](Cl)C(=O)O:

| conformer | shape | relative energy (kcal/mol) |
| --- | --- | --- |
| 1 | C3-C4-C5-Cl6 179°; C4-C5-C7-O8 131°; C5-C7-O9-H16 -179° | 0.00 |
| 2 | C3-C4-C5-Cl6 65°; C4-C5-C7-O8 -18°; C5-C7-O9-H16 178° | 0.54 |
| 3 | C3-C4-C5-Cl6 66°; C4-C5-C7-O8 128°; C5-C7-O9-H16 -179° | 1.14 |
| 4 | C3-C4-C5-Cl6 -68°; C4-C5-C7-O8 -120°; C5-C7-O9-H16 -179° | 1.29 |
| 5 | C3-C4-C5-Cl6 -64°; C4-C5-C7-O8 66°; C5-C7-O9-H16 -1° | 1.45 |

CC#CC[C@@H](Cl)C(F)(F)F:

| conformer | shape | relative energy (kcal/mol) |
| --- | --- | --- |
| 1 | C3-C4-C5-Cl6 67°; C4-C5-C7-F8 62° | 0.00 |
| 2 | C3-C4-C5-Cl6 167°; C4-C5-C7-F8 63° | 0.92 |
| 3 | C3-C4-C5-Cl6 -60°; C4-C5-C7-F8 -67° | 1.36 |